Relaxed molecules, calculated positions (Å). Atoms in the order of the SMILES, hydrogens last

atom x y z
C1 2.766 -0.735 0.625
C2 1.311 -0.942 0.262
O3 1.309 -1.944 -0.756
C4 0.668 0.358 -0.215
C5 -0.862 0.471 -0.126
C6 -1.304 0.543 1.334
C7 -1.564 -0.705 -0.803
C8 -1.278 1.761 -0.831
H9 3.226 -1.683 0.894
H10 2.856 -0.047 1.463
H11 3.304 -0.319 -0.228
H12 0.778 -1.322 1.140
H13 0.405 -2.086 -1.041
H14 1.088 1.186 0.366
H15 0.988 0.508 -1.250
H16 -1.036 -0.359 1.883
H17 -2.388 0.661 1.399
H18 -0.844 1.395 1.835
H19 -1.236 -0.822 -1.839
H20 -1.392 -1.641 -0.266
H21 -2.644 -0.545 -0.817
H22 -0.786 2.624 -0.380
H23 -1.007 1.732 -1.888
H24 -2.356 1.912 -0.761

Bonds of each atom but hydrogen, with their lengths:
C1: C2 1.514, H9 1.088, H10 1.088, H11 1.091
C2: C1 1.514, O3 1.428, C4 1.527, H12 1.095
O3: C2 1.428, H13 0.958
C4: C2 1.527, C5 1.537, H14 1.095, H15 1.094
C5: C4 1.537, C6 1.527, C7 1.528, C8 1.528
C6: C5 1.527, H16 1.089, H17 1.092, H18 1.090
C7: C5 1.528, H19 1.093, H20 1.093, H21 1.092
C8: C5 1.528, H22 1.091, H23 1.092, H24 1.091

SMILES: C[C@H](O)CC(C)(C)C

---

atom x y z
C1 1.307 -2.676 -1.652
C2 1.608 -1.914 -0.600
C3 0.621 -1.397 0.381
C4 0.902 -1.583 1.891
C5 0.330 -0.174 2.142
C6 0.572 0.146 0.639
Si7 -0.645 1.193 -0.322
C8 -2.347 0.422 -0.210
C9 -0.698 2.911 0.411
C10 -0.113 1.267 -2.112
H11 2.067 -3.021 -2.338
H12 0.285 -2.975 -1.851
H13 2.643 -1.630 -0.429
H14 -0.376 -1.772 0.137
H15 1.977 -1.606 2.074
H16 0.436 -2.431 2.389
H17 0.832 0.454 2.874
H18 -0.734 -0.213 2.381
H19 1.586 0.544 0.520
H20 -3.081 1.041 -0.729
H21 -2.676 0.320 0.825
H22 -2.370 -0.568 -0.666
H23 -0.987 2.879 1.463
H24 0.277 3.397 0.351
H25 -1.418 3.543 -0.112
H26 -0.818 1.846 -2.712
H27 0.870 1.732 -2.209
H28 -0.047 0.265 -2.539

Bonds of each atom but hydrogen, with their lengths:
C1: C2 1.333, H11 1.080, H12 1.083
C2: C1 1.333, C3 1.485, H13 1.087
C3: C2 1.485, C4 1.547, C6 1.565, H14 1.093
C4: C3 1.547, C5 1.541, H15 1.091, H16 1.088
C5: C4 1.541, C6 1.556, H17 1.087, H18 1.091
C6: C3 1.565, C5 1.556, Si7 1.871, H19 1.096
Si7: C6 1.871, C8 1.872, C9 1.869, C10 1.869
C8: Si7 1.872, H20 1.091, H21 1.091, H22 1.090
C9: Si7 1.869, H23 1.091, H24 1.091, H25 1.091
C10: Si7 1.869, H26 1.092, H27 1.092, H28 1.091

Double bond: C1=C2

SMILES: C=C[C@H]1CC[C@@H]1[Si](C)(C)C

---

atom x y z
C1 0.534 -1.040 -3.950
C2 0.705 -2.109 -2.881
C3 0.484 -1.577 -1.511
C4 0.158 -0.355 -1.023
C5 0.104 -0.550 0.388
C6 -0.207 0.430 1.434
C7 -0.221 1.793 1.144
C8 -0.510 2.728 2.130
C9 -0.788 2.287 3.416
Cl10 -1.154 3.443 4.651
C11 -0.780 0.933 3.729
C12 -0.490 0.009 2.737
N13 0.382 -1.792 0.707
O14 0.622 -2.449 -0.495
H15 -0.475 -0.632 -3.937
H16 0.716 -1.459 -4.937
H17 1.234 -0.220 -3.796
H18 1.707 -2.539 -2.926
H19 0.009 -2.932 -3.049
H20 -0.035 0.541 -1.583
H21 0.004 2.136 0.144
H22 -0.517 3.785 1.910
H23 -1.002 0.614 4.736
H24 -0.481 -1.047 2.963

Bonds of each atom but hydrogen, with their lengths:
C1: C2 1.521, H15 1.088, H16 1.088, H17 1.089
C2: C1 1.521, C3 1.486, H18 1.091, H19 1.091
C3: C2 1.486, C4 1.356, O14 1.346
C4: C3 1.356, C5 1.425, H20 1.074
C5: C4 1.425, C6 1.467, N13 1.312
C6: C5 1.467, C7 1.394, C12 1.398
C7: C6 1.394, C8 1.389, H21 1.081
C8: C7 1.389, C9 1.388, H22 1.080
C9: C8 1.388, Cl10 1.731, C11 1.390
Cl10: C9 1.731
C11: C9 1.390, C12 1.386, H23 1.079
C12: C6 1.398, C11 1.386, H24 1.080
N13: C5 1.312, O14 1.391
O14: C3 1.346, N13 1.391

Aromatic bonds: C3:C4, C3:O14, C4:C5, C5:N13, C6:C7, C6:C12, C7:C8, C8:C9, C9:C11, C11:C12, N13:O14

SMILES: CCc1cc(-c2ccc(Cl)cc2)no1

---

atom x y z
N1 3.258 4.472 0.863
C2 2.685 3.486 0.657
C3 1.977 2.266 0.398
C4 1.537 1.477 1.460
C5 0.855 0.296 1.203
C6 0.606 -0.108 -0.107
C7 -0.158 -1.389 -0.391
C8 0.684 -2.229 -1.333
O9 0.374 -2.517 -2.462
C10 -1.514 -1.100 -0.973
C11 -2.672 -0.964 -0.324
C12 -2.977 -1.062 1.131
F13 -1.865 -1.351 1.909
C14 1.054 0.687 -1.164
C15 1.735 1.869 -0.919
H16 1.730 1.791 2.476
H17 0.502 -0.312 2.024
H18 -0.236 -1.943 0.542
H19 1.651 -2.555 -0.911
H20 -1.528 -0.980 -2.049
H21 -3.553 -0.735 -0.915
H22 -3.711 -1.849 1.312
H23 -3.388 -0.119 1.493
H24 0.869 0.381 -2.186
H25 2.083 2.485 -1.735

Bonds of each atom but hydrogen, with their lengths:
N1: C2 1.159
C2: N1 1.159, C3 1.434
C3: C2 1.434, C4 1.394, C15 1.397
C4: C3 1.394, C5 1.388, H16 1.081
C5: C4 1.388, C6 1.393, H17 1.081
C6: C5 1.393, C7 1.518, C14 1.396
C7: C6 1.518, C8 1.517, C10 1.504, H18 1.088
C8: C7 1.517, O9 1.206, H19 1.104
O9: C8 1.206
C10: C7 1.504, C11 1.334, H20 1.083
C11: C10 1.334, C12 1.490, H21 1.085
C12: C11 1.490, F13 1.388, H22 1.091, H23 1.091
F13: C12 1.388
C14: C6 1.396, C15 1.386, H24 1.083
C15: C3 1.397, C14 1.386, H25 1.080

Double bonds: C8=O9, C10=C11
Triple bond: N1#C2
Aromatic bonds: C3:C4, C3:C15, C4:C5, C5:C6, C6:C14, C14:C15

SMILES: N#Cc1ccc([C@H](C=O)/C=C\CF)cc1

---

atom x y z
C1 -0.752 -3.026 0.459
O2 -1.975 -2.371 0.766
C3 -2.226 -1.267 -0.013
O4 -1.408 -0.146 0.381
C5 -0.337 0.133 -0.381
O6 -0.003 -0.479 -1.363
C7 0.378 1.317 0.161
C8 1.454 1.777 -0.467
C9 2.224 2.963 0.010
F10 2.239 3.924 -0.920
F11 1.723 3.490 1.127
F12 3.498 2.633 0.256
H13 -0.688 -3.247 -0.608
H14 -0.746 -3.949 1.030
H15 0.104 -2.417 0.749
H16 -2.053 -1.457 -1.071
H17 -3.243 -0.954 0.189
H18 -0.007 1.772 1.060
H19 1.822 1.305 -1.369

Bonds of each atom but hydrogen, with their lengths:
C1: O2 1.421, H13 1.092, H14 1.085, H15 1.090
O2: C1 1.421, C3 1.374
C3: O2 1.374, O4 1.443, H16 1.089, H17 1.083
O4: C3 1.443, C5 1.344
C5: O4 1.344, O6 1.204, C7 1.486
O6: C5 1.204
C7: C5 1.486, C8 1.328, H18 1.079
C8: C7 1.328, C9 1.492, H19 1.083
C9: C8 1.492, F10 1.337, F11 1.333, F12 1.339
F10: C9 1.337
F11: C9 1.333
F12: C9 1.339

Double bonds: C5=O6, C7=C8

SMILES: COCOC(=O)/C=C/C(F)(F)F

---

atom x y z
C1 -1.361 0.944 1.721
S2 -2.072 -0.519 1.044
O3 -2.944 -1.122 2.010
O4 -2.569 -0.205 -0.267
C5 -0.659 -1.630 0.878
O6 0.468 -1.030 0.329
C7 0.418 -0.847 -1.088
C8 1.691 -0.141 -1.495
C9 1.900 1.163 -0.741
O10 0.768 2.022 -0.797
H11 -0.875 0.704 2.662
H12 -2.202 1.614 1.889
H13 -0.668 1.369 0.998
H14 -1.040 -2.470 0.288
H15 -0.414 -1.962 1.885
H16 -0.456 -0.255 -1.354
H17 0.339 -1.825 -1.573
H18 1.646 0.047 -2.571
H19 2.553 -0.786 -1.316
H20 2.050 0.954 0.314
H21 2.790 1.673 -1.116
H22 0.637 2.303 -1.704

Bonds of each atom but hydrogen, with their lengths:
C1: S2 1.762, H11 1.086, H12 1.088, H13 1.088
S2: C1 1.762, O3 1.434, O4 1.437, C5 1.805
O3: S2 1.434
O4: S2 1.437
C5: S2 1.805, O6 1.390, H14 1.095, H15 1.088
O6: C5 1.390, C7 1.430
C7: O6 1.430, C8 1.511, H16 1.089, H17 1.095
C8: C7 1.511, C9 1.521, H18 1.093, H19 1.091
C9: C8 1.521, O10 1.422, H20 1.086, H21 1.092
O10: C9 1.422, H22 0.959

Double bonds: S2=O3, S2=O4

SMILES: CS(=O)(=O)COCCCO